Electron affinities of radicals (computed, gas phase, 298.15 K, from a machine-learned potential, ±2 kJ/mol)

radical,anion,electron affinity (kJ/mol)
C=CC1=C[N]c2cc(C(=O)OC)ccc21,C=Cc1c[n-]c2cc(C(=O)OC)ccc12,267.1
N#C[C]1CC(F)OC1=O,N#C[C-]1CC(F)OC1=O,302.6